# Reaction enthalpies from bond strengths, computed (gas phase, 298.15 K, bond dissociation enthalpies in kJ/mol, ±1.8 kJ/mol)

CCC(Br)Br + C -> CCCC(Br)Br + [H][H]
Broken: C-H in CCC(Br)Br 427, C-H in C 438
Formed: C-C in CCCC(Br)Br 377, H-H in [H][H] 435
ΔH = 865 - 812 = 53 kJ/mol

O=[N+]([O-])C1CCCO1 + [H][H] -> O=[NH+][O-] + C1CCOC1
Broken: N-C in O=[N+]([O-])C1CCCO1 252, H-H in [H][H] 435
Formed: N-H in O=[NH+][O-] 294, C-H in C1CCOC1 390
ΔH = 687 - 684 = 3 kJ/mol

CC(O)[Si](C)(C)C + ClCl -> C[Si](C)(C)C(O)Cl + CCl
Broken: C-C in CC(O)[Si](C)(C)C 338, Cl-Cl in ClCl 242
Formed: C-Cl in C[Si](C)(C)C(O)Cl 333, C-Cl in CCl 350
ΔH = 580 - 683 = -103 kJ/mol

Sn1cccc1 + N -> Nn1cccc1 + S
Broken: N-S in Sn1cccc1 238, N-H in N 449
Formed: N-N in Nn1cccc1 249, S-H in S 380
ΔH = 687 - 629 = 58 kJ/mol

NCC(=O)CO + S -> O=C(CO)CS + N
Broken: C-N in NCC(=O)CO 335, S-H in S 380
Formed: C-S in O=C(CO)CS 281, N-H in N 449
ΔH = 715 - 730 = -15 kJ/mol